**Calculated acidities (isolated molecules, 298.15 K, machine-learned potential, ±1.8 kJ/mol)**

CSCC(C)CO:

ion formed: atom | deprotonation enthalpy (kJ/mol)
- CSCC(C)C[O-]: O | 1553.8

NC(=O)CBC1CCC1:

- NC(=O)[CH-]BC1CCC1: C | 1428.2
- [NH-]C(=O)CBC1CCC1: N | 1503.8

CC(CBr)CC#N:

- CC([CH-]C#N)CBr: C | 1516.1

NC1CCN(CO)CC1:

- NC1CCN(C[O-])CC1: O | 1546.5
- [NH-]C1CCN(CO)CC1: N | 1634.8

NC=CC=CC=O:

- [NH-]C=CC=CC=O: N | 1422.6